## Geometry of CC(=O)N/C(C)=C\c1ccco1, C9H11NO2, computed (isolated molecules, Å, at the energy minimum)

23
C9H11NO2
C 0.704 2.140 -1.107
H -3.123 -3.156 2.006
H 3.171 0.937 0.004
C -0.523 2.993 -1.336
H 2.908 0.196 -1.551
C -2.408 -2.481 1.571
C 0.841 -1.218 0.433
C 2.753 0.060 -0.483
H -3.575 -0.685 0.934
C -0.504 -1.560 0.821
H -0.424 -3.535 1.724
C 1.299 -0.095 -0.162
O -1.531 -0.680 0.586
O 1.809 2.489 -1.468
C -2.677 -1.262 1.050
N 0.424 0.945 -0.487
H 3.282 -0.829 -0.149
H -0.211 4.029 -1.416
H -0.540 0.789 -0.242
H -1.257 2.886 -0.540
H -0.988 2.698 -2.276
H 1.570 -1.981 0.662
C -1.001 -2.678 1.424

Rotational constants (GHz): 1.869, 0.544, 0.423